# Electron affinities of radicals, calculated (isolated molecules, 298.15 K, from a machine-learned potential, ±0.03 eV)

{"radical": "CC(C)(C)C1CCC[C](C(=O)Oc2nn[nH]n2)CC1", "anion": "CC(C)(C)C1CCC[C-](C(=O)Oc2nn[nH]n2)CC1", "electron_affinity_ev": 2.045}
{"radical": "CC(C)(C)C1CCCC(C(=O)OC2=N[N]N=N2)CC1", "anion": "CC(C)(C)C1CCCC(C(=O)Oc2nn[n-]n2)CC1", "electron_affinity_ev": 4.133}